# Computed deprotonation enthalpies of CC(=O)Oc1nc2ccc(C3CC3)cc2[nH]1 (isolated molecules, 298.15 K, machine-learned potential, ±3 kJ/mol)

ion formed	atom	deprotonation enthalpy (kJ/mol)
CC(=O)Oc1nc2ccc(C3CC3)cc2[n-]1	N	1393
[CH2-]C(=O)Oc1nc2ccc(C3CC3)cc2[nH]1	C	1455